**Calculated acidities of C=CC(C=O)COC (isolated molecules, 298.15 K, from a machine-learned potential, ±1.9 kJ/mol)**

| ion formed | atom | deprotonation enthalpy (kJ/mol) |
| --- | --- | --- |
| C=C[C-](C=O)COC | C | 1441.0 |